Enthalpies of isomers, calculated (isolated molecules, 298.15 K)

**C6H8OS (±0.008 eV)**

isomer	enthalpy above the lowest of these (eV)
C=CCC(=O)/C=C\S	0.000
C=CCC(=O)/C=C/S	0.085

**C6H9N3O2 (±0.02 eV)**

isomer	enthalpy above the lowest of these (eV)
NCc1cc(C(N)=O)oc1N	0.000
NCc1cc(CC(=O)O)n[nH]1	0.018
CC(=O)Nc1cc(CN)on1	1.098
CC(=O)Nc1cc(CN)no1	1.137
CN(C)c1cc(C(N)=O)on1	1.322

**C8H13BN8O6S (±0.015 eV)**

isomer	enthalpy above the lowest of these (eV)
NCC[C@H](O[C@](N)(Oc1nnsn1)C(=O)Oc1ncn[nH]1)B(O)O	0.000
NCC[C@H](O[C@@](N)(Oc1nnsn1)C(=O)Oc1ncn[nH]1)B(O)O	0.023

**C9H15F3 (±0.02 eV)**

isomer	enthalpy above the lowest of these (eV)
CC[C@H]1CCC[C@@H](C(F)(F)F)C1	0.000
CC[C@H]1CCCC[C@@H]1C(F)(F)F	0.122
CC(C)[C@H]1CC[C@H](C(F)(F)F)C1	0.160
CC(C)[C@H]1CCC[C@@H]1C(F)(F)F	0.191
FC(F)(F)C1CCCCCCC1	0.504
FC(F)(F)CCCCCC1CC1	1.228

**C13H14N4O (±0.012 eV)**

isomer	enthalpy above the lowest of these (eV)
c1nnc2cc(O[C@H]3C[C@H]4CCC[C@H]43)cnc2n1	0.000
c1nnc2cc(O[C@H]3C[C@@H]4CCC[C@@H]43)cnc2n1	0.011
c1nnc2cc(O[C@H]3C[C@H]4CCC[C@@H]43)cnc2n1	0.886
c1nnc2cc(O[C@H]3C[C@@H]4CCC[C@H]43)cnc2n1	0.984

**C7H12O2S (±0.009 eV)**

isomer	enthalpy above the lowest of these (eV)
C/C(=C\C1CC1)S(C)(=O)=O	0.000
C/C(=C/C1CC1)S(C)(=O)=O	0.106

**C11H9N5O2S2 (±0.04 eV)**

isomer	enthalpy above the lowest of these (eV)
Cc1ncncc1NS(=O)(=O)c1nsc2cccnc12	0.000
CSc1nc[nH]c1S(=O)(=O)c1ccnc2cncnc12	0.164
CS(=O)(=O)c1nc(Sc2cc3ccccc3nn2)n[nH]1	1.265

**C13H25N3O4S2 (±0.014 eV)**

isomer	enthalpy above the lowest of these (eV)
CN[C@H]1O[C@]2(C)[C@@H]([C@@H](O)[C@@H]1N(C)C)[C@@H]1S[C@@H]1C[C@H]2S(N)(=O)=O	0.000
CN[C@H]1O[C@]2(C)[C@H]([C@H](O)[C@H]1N(C)C)[C@@H]1S[C@@H]1C[C@H]2S(N)(=O)=O	0.098
CN[C@H]1O[C@]2(C)[C@@H]([C@@H](O)[C@H]1N(C)C)[C@@H]1S[C@H]1C[C@@H]2S(N)(=O)=O	1.465
CN[C@H]1O[C@@]2(C)[C@H]([C@H](O)[C@@H]1N(C)C)[C@H]1S[C@@H]1C[C@H]2S(N)(=O)=O	1.519